Reaction thermochemistry (computed, gas phase, 298.15 K, from a machine-learned potential, ±0.8 kcal/mol):

{"reaction": "CC(C)(C)N1CCC(C2CC2)CC1 + methane (C) -> ethane (CC) + CC(C)N1CCC(C2CC2)CC1", "delta_h_kcal_per_mol": 3.2}
{"reaction": "CC(C)(C)N1CCC(C2CC2)CC1 + chlorine (ClCl) -> CC(C)(C)N1CCC(C2(Cl)CC2)CC1 + hydrogen chloride (Cl)", "delta_h_kcal_per_mol": -30.4}